Calculated positions (Å), relaxed molecules. Atoms in no particular order

atom  x (Å)   y (Å)   z (Å)
H1    1.453   -1.734  2.359
C2    2.048   -0.364  0.746
C3    -0.426  0.328   0.098
C4    0.700   0.008   0.388
H5    -1.628  -0.177  -2.288
C6    2.302   -1.312  1.836
C7    -1.779  0.698   -0.314
O8    2.433   -1.717  0.477
Cl9   -3.526  1.204   -2.328
H10   2.813   0.364   0.514
H11   -2.494  -0.038  0.054
H12   3.229   -1.241  2.388
H13   -2.051  1.660   0.118
C14   -1.867  0.777   -1.830
H15   -1.205  1.542   -2.223

SMILES: ClCCC#C[C@H]1CO1


atom  x (Å)   y (Å)   z (Å)
C1    -0.225  0.697   0.383
C2    0.768   -0.387  0.128
H3    -0.191  0.204   -1.796
F4    0.747   -1.482  0.929
H5    1.775   -0.117  -0.157
H6    0.086   1.718   0.241
C7    -0.374  -0.205  -0.815
H8    -1.149  -0.954  -0.748
Br9   -1.436  0.524   1.835

SMILES: F[C@H]1C[C@H]1Br


atom  x (Å)   y (Å)   z (Å)
O1    -0.958  -0.214  -1.776
H2    -1.120  0.732   -1.663
C3    -0.353  -0.074  0.569
C4    0.082   -2.122  -0.842
H5    0.970   3.390   1.464
C6    0.015   -0.596  -0.824
H7    1.310   1.790   2.155
H8    1.456   -2.387  -2.494
H9    -1.689  2.913   2.443
P10   -0.598  1.763   0.615
H11   0.441   -3.787  -2.157
C12   1.028   2.324   1.246
N13   2.375   0.394   -1.489
H14   -1.113  1.323   2.975
H15   -0.244  -2.373  -2.961
H16   -2.581  1.463   1.984
C17   1.341   -0.045  -1.215
H18   0.795   -2.438  -0.079
H19   -1.308  -0.535  0.829
H20   1.793   2.172   0.487
C21   -1.585  1.868   2.156
H22   -0.906  -2.470  -0.537
C23   0.456   -2.700  -2.197
H24   0.391   -0.390  1.304

SMILES: CC[C@](O)(C#N)CP(C)C


atom  x (Å)   y (Å)   z (Å)
H1    0.768   -1.835  1.086
O2    0.706   -1.395  0.232
C3    0.119   -0.136  0.473
O4    0.088   -0.986  -2.896
H5    -0.889  -0.251  0.888
H6    -1.681  1.556   -0.814
O7    -0.752  1.777   -0.711
H8    1.994   0.688   1.130
O9    -2.029  -0.534  -1.806
H10   0.590   1.747   1.433
B11   -0.673  -0.404  -1.937
N12   0.893   0.229   2.823
H13   -2.466  -1.095  -2.447
O14   1.093   1.037   3.708
C15   -0.003  0.568   -0.878
H16   -0.370  -1.586  -3.485
C17   0.943   0.721   1.411
H18   0.992   0.862   -1.213
O19   0.676   -0.967  3.005

SMILES: O=[N+]([O-])C[C@H](O)[C@H](O)B(O)O